Calculated positions (Å), a relaxed molecule. Atoms in no particular order

atom x y z
H1 -1.364 -0.751 1.845
C2 -0.227 0.508 -0.368
C3 2.046 -1.385 2.079
C4 -0.433 1.928 -2.328
C5 0.760 -1.169 1.357
H6 -0.156 2.807 -2.890
F7 1.945 -2.478 2.932
H8 0.870 2.324 -0.679
H9 -1.484 -1.242 -0.387
F10 -1.924 1.312 -4.035
C11 0.133 1.646 -1.089
C12 -1.757 -0.086 -2.156
H13 2.866 -1.589 1.391
C14 -0.349 -0.448 2.054
H15 0.482 -1.946 0.657
H16 2.294 -0.516 2.689
C17 -1.370 1.052 -2.838
C18 -1.181 -0.350 -0.920
H19 -2.494 -0.747 -2.589
H20 1.104 1.007 1.262
C21 0.406 0.242 0.947
H22 -0.168 -0.117 3.066

Bonds of each atom but hydrogen, with their lengths:
C2: C11 1.394, C18 1.397, C21 1.483
C3: C5 1.491, F7 1.390, H13 1.090, H16 1.090
C4: H6 1.079, C11 1.391, C17 1.380
C5: C3 1.491, C14 1.495, H15 1.082, C21 1.511
F7: C3 1.390
F10: C17 1.344
C11: C2 1.394, C4 1.391, H8 1.082
C12: C17 1.382, C18 1.389, H19 1.081
C14: H1 1.080, C5 1.495, C21 1.507, H22 1.080
C17: C4 1.380, F10 1.344, C12 1.382
C18: C2 1.397, H9 1.082, C12 1.389
C21: C2 1.483, C5 1.511, C14 1.507, H20 1.082

Aromatic bonds: C2:C11, C2:C18, C4:C11, C4:C17, C12:C17, C12:C18

SMILES: FC[C@H]1C[C@@H]1c1ccc(F)cc1

Atoms in the order of the SMILES: F7, C3, C5, C14, C21, C2, C18, C12, C17, F10, C4, C11